Bonds broken and formed (computed, isolated molecules, 298.15 K, bond dissociation enthalpies in kcal/mol, ±0.5 kcal/mol):

C#Cc1cscc1OC + hydrogen ([H][H]) → methane (C) + C#Cc1cscc1O
Broken: C-O in C#Cc1cscc1OC 61.8, H-H in hydrogen ([H][H]) 104.1
Formed: C-H in methane (C) 104.7, O-H in C#Cc1cscc1O 85.2
ΔH = 165.9 - 189.9 = -24.0 kcal/mol